**Proton affinities (calculated, isolated molecules, 298.15 K, machine-learned potential, ±2 kJ/mol)**

**C=C(COC=CC(C)(C)C)N(C)C**

ion formed: atom; proton affinity (kJ/mol)
C=C(COC=CC(C)(C)C)[NH+](C)C: N; 952

**C=C(COC=CC(C)=O)C(N)=O**

C=C(COC=CC(C)=[OH+])C(N)=O: O; 944
C=C(COC=CC(C)=O)C(N)=[OH+]: O; 937

**C=C(COC=CC(C)=O)CC(=O)O**

C=C(COC=CC(C)=[OH+])CC(=O)O: O; 920

**C=C(COC=CC(C)=O)CC(C)=O**

C=C(COC=CC(C)=[OH+])CC(C)=O: O; 936
C=C(COC=CC(C)=O)CC(C)=[OH+]: O; 898